**Vibrations, computed (gas phase, harmonic)**

**N[C@@H]1CCc2cc(Cl)ccc2[C@H]1O, C10H12ClNO**

Harmonic vibrations (cm^-1): 58, 86, 164, 180, 229, 248, 260, 284, 302, 356, 392, 438, 450, 492, 493, 519, 538, 559, 628, 698, 721, 800, 846, 849, 867, 893, 900, 918, 981, 1015, 1043, 1091, 1115, 1120, 1145, 1152, 1175, 1200, 1211, 1222, 1251, 1283, 1296, 1313, 1333, 1363, 1374, 1386, 1418, 1433, 1462, 1485, 1500, 1526, 1619, 1647, 1655, 2930, 3018, 3024, 3042, 3076, 3082, 3189, 3204, 3218, 3493, 3586, 3755
Zero-point energy: 5.616 eV
Entropy at 298.15 K (vibrations below 60 cm^-1 counted as 60): 437.9 J/(mol K)
Rotational constants (GHz): 1.752, 0.380, 0.318

**N[C@@H]1CCc2cccc(CNC(=O)N[C@@H]3CCCNC3)c2C1, C17H26N4O**

Harmonic vibrations (cm^-1): 16, 19, 29, 56, 72, 73, 90, 100, 151, 180, 209, 226, 238, 245, 256, 275, 289, 331, 340, 349, 384, 388, 405, 421, 451, 454, 465, 487, 492, 510, 519, 547, 580, 623, 643, 698, 735, 750, 765, 774, 793, 823, 829, 859, 862, 875, 889, 893, 913, 927, 933, 963, 974, 988, 998, 1004, 1023, 1051, 1058, 1073, 1091, 1097, 1107, 1124, 1131, 1146, 1163, 1175, 1181, 1186, 1198, 1207, 1215, 1233, 1248, 1254, 1256, 1267, 1275, 1299, 1304, 1324, 1329, 1332, 1340, 1348, 1360, 1378, 1380, 1384, 1385, 1392, 1411, 1418, 1433, 1478, 1479, 1485, 1489, 1490, 1498, 1499, 1504, 1505, 1506, 1512, 1522, 1559, 1634, 1644, 1657, 1744, 2942, 3000, 3005, 3016, 3017, 3018, 3024, 3033, 3051, 3068, 3073, 3075, 3083, 3083, 3092, 3097, 3104, 3128, 3164, 3169, 3198, 3493, 3517, 3581, 3603, 3618
Zero-point energy: 11.543 eV
Entropy at 298.15 K (vibrations below 60 cm^-1 counted as 60): 618.8 J/(mol K)
Rotational constants (GHz): 0.507, 0.128, 0.113

**N[C@@H]1CN(C(F)(F)Cl)[C@@H]2C[C@@H](N)N(C(F)F)[C@@H]12, C8H13ClF4N4**

Harmonic vibrations (cm^-1): 32, 53, 61, 80, 97, 131, 142, 174, 199, 230, 251, 266, 278, 291, 324, 358, 394, 406, 442, 460, 488, 513, 534, 554, 592, 622, 632, 651, 742, 807, 832, 856, 879, 900, 934, 968, 976, 1011, 1018, 1030, 1042, 1060, 1108, 1125, 1141, 1152, 1152, 1173, 1199, 1212, 1225, 1238, 1266, 1278, 1294, 1300, 1314, 1324, 1352, 1364, 1389, 1400, 1409, 1424, 1430, 1454, 1473, 1506, 1516, 1661, 1673, 2951, 2991, 3058, 3071, 3077, 3093, 3111, 3146, 3156, 3497, 3501, 3588, 3588
Zero-point energy: 6.366 eV
Entropy at 298.15 K (vibrations below 60 cm^-1 counted as 60): 535.4 J/(mol K)
Rotational constants (GHz): 0.738, 0.266, 0.218

**N[C@@H]1CN(C(F)(F)Cl)[C@@H]2C[C@@H](N)N(C(F)F)[C@H]12, C8H13ClF4N4**

Harmonic vibrations (cm^-1): 28, 51, 60, 81, 112, 137, 152, 195, 206, 228, 243, 276, 288, 304, 335, 368, 386, 406, 435, 486, 495, 507, 536, 569, 578, 619, 644, 680, 715, 794, 815, 839, 871, 892, 910, 948, 952, 973, 990, 1016, 1053, 1065, 1098, 1116, 1122, 1149, 1174, 1193, 1212, 1217, 1245, 1259, 1268, 1287, 1311, 1318, 1335, 1339, 1364, 1371, 1381, 1386, 1402, 1411, 1435, 1453, 1468, 1483, 1518, 1655, 1674, 3014, 3030, 3047, 3057, 3059, 3082, 3133, 3138, 3172, 3514, 3532, 3616, 3619
Zero-point energy: 6.379 eV
Entropy at 298.15 K (vibrations below 60 cm^-1 counted as 60): 530.4 J/(mol K)
Rotational constants (GHz): 0.745, 0.294, 0.246